Bond dissociation enthalpies of OCCC(=S)Br, computed (gas phase, 298.15 K, ±0.4 kcal/mol)

bond,radicals formed,bond dissociation enthalpy (kcal/mol)
C-Br,OCC[C]=S + bromine atom ([Br]),63.1
C-C,[CH2]O + [CH2]C(=S)Br,71.0
C-H,OC[CH]C(=S)Br + hydrogen atom ([H]),83.2
C-C,[CH2]CO + S=[C]Br,85.4
C-O,hydroxyl radical ([OH]) + [CH2]CC(=S)Br,94.6
C-H,O[CH]CC(=S)Br + hydrogen atom ([H]),94.9
O-H,[O]CCC(=S)Br + hydrogen atom ([H]),105.9